Enthalpies of homolysis, calculated (isolated molecules, 298.15 K, machine-learned potential, ±0.5 kcal/mol)

**C=CC(=O)OCO**

bond	radicals formed	enthalpy of homolysis (kcal/mol)
C-H	C=[C]C(=O)OCO + hydrogen atom, [H]	112.6
C-H	[CH]=CC(=O)OCO + hydrogen atom, [H]	112.4
O-H	C=CC(=O)OC[O] + hydrogen atom, [H]	107.6
C-C	vinyl radical, [CH]=C + O=[C]OCO	105.8
C-O	[CH2]OC(=O)C=C + hydroxyl radical, [OH]	100.3
C-O	C=C[C]=O + [O]CO	98.8
C-H	C=CC(=O)O[CH]O + hydrogen atom, [H]	97.8
C-O	C=CC([O])=O + [CH2]O	93.4

**C=CC(=O)OCOC**

bond	radicals formed	enthalpy of homolysis (kcal/mol)
C-H	C=[C]C(=O)OCOC + hydrogen atom, [H]	112.3
C-H	[CH]=CC(=O)OCOC + hydrogen atom, [H]	111.9
C-C	vinyl radical, [CH]=C + COCO[C]=O	103.2
C-H	[CH2]OCOC(=O)C=C + hydrogen atom, [H]	98.0
C-H	C=CC(=O)O[CH]OC + hydrogen atom, [H]	97.5
C-O	C=C[C]=O + COC[O]	96.0
C-O	C=CC([O])=O + [CH2]OC	89.6
C-O	[CH2]OC(=O)C=C + methoxy radical, C[O]	88.1
C-O	C=CC(=O)OC[O] + methyl radical, [CH3]	82.5

**C=CC(=O)OCSC**

bond	radicals formed	enthalpy of homolysis (kcal/mol)
C-H	C=[C]C(=O)OCSC + hydrogen atom, [H]	111.8
C-H	[CH]=CC(=O)OCSC + hydrogen atom, [H]	111.8
C-C	vinyl radical, [CH]=C + CSCO[C]=O	104.0
C-O	C=C[C]=O + CSC[O]	96.2
C-H	[CH2]SCOC(=O)C=C + hydrogen atom, [H]	95.2
C-H	C=CC(=O)O[CH]SC + hydrogen atom, [H]	93.6
C-O	C=CC([O])=O + [CH2]SC	80.7
C-S	C=CC(=O)OC[S] + methyl radical, [CH3]	73.0
C-S	[CH2]OC(=O)C=C + C[S]	71.0

**C=CCC=CC(=O)OC**

bond	radicals formed	enthalpy of homolysis (kcal/mol)
C-H	C=CCC=[C]C(=O)OC + hydrogen atom, [H]	112.8
C-H	[CH]=CCC=CC(=O)OC + hydrogen atom, [H]	111.5
C-H	C=CC[C]=CC(=O)OC + hydrogen atom, [H]	109.0
C-H	C=[C]CC=CC(=O)OC + hydrogen atom, [H]	108.4
C-C	[CH]=CCC=C + CO[C]=O	106.6
C-O	C=CCC=C[C]=O + methoxy radical, C[O]	99.6
C-H	[CH2]OC(=O)C=CCC=C + hydrogen atom, [H]	98.9
C-C	allyl radical, [CH2]C=C + [CH]=CC(=O)OC	88.4
C-O	C=CCC=CC([O])=O + methyl radical, [CH3]	87.5
C-C	vinyl radical, [CH]=C + [CH2]C=CC(=O)OC	84.0
C-H	C=C[CH]C=CC(=O)OC + hydrogen atom, [H]	73.9

**C=CCCOC(=O)C=C**

bond	radicals formed	enthalpy of homolysis (kcal/mol)
C-H	[CH]=CC(=O)OCCC=C + hydrogen atom, [H]	112.3
C-H	C=[C]C(=O)OCCC=C + hydrogen atom, [H]	112.2
C-H	[CH]=CCCOC(=O)C=C + hydrogen atom, [H]	111.3
C-H	C=[C]CCOC(=O)C=C + hydrogen atom, [H]	108.1
C-C	C=CCCO[C]=O + vinyl radical, [CH]=C	104.8
C-C	vinyl radical, [CH]=C + [CH2]COC(=O)C=C	101.3
C-O	C=CCC[O] + C=C[C]=O	99.8
C-H	C=CC[CH]OC(=O)C=C + hydrogen atom, [H]	98.0
C-O	[CH2]CC=C + C=CC([O])=O	90.2
C-H	C=C[CH]COC(=O)C=C + hydrogen atom, [H]	86.7
C-C	allyl radical, [CH2]C=C + [CH2]OC(=O)C=C	74.5

**C=CCOC(=O)C=C**

bond	radicals formed	enthalpy of homolysis (kcal/mol)
C-H	[CH]=CC(=O)OCC=C + hydrogen atom, [H]	112.3
C-H	C=[C]C(=O)OCC=C + hydrogen atom, [H]	112.3
C-H	[CH]=CCOC(=O)C=C + hydrogen atom, [H]	111.3
C-H	C=[C]COC(=O)C=C + hydrogen atom, [H]	109.7
C-C	C=CCO[C]=O + vinyl radical, [CH]=C	104.7
C-O	C=CC[O] + C=C[C]=O	99.8
C-C	vinyl radical, [CH]=C + [CH2]OC(=O)C=C	99.0
C-H	C=C[CH]OC(=O)C=C + hydrogen atom, [H]	83.0
C-O	allyl radical, [CH2]C=C + C=CC([O])=O	74.3

**COC(=O)C=CB(O)O**

bond	radicals formed	enthalpy of homolysis (kcal/mol)
B-O	COC(=O)C=C[B]O + hydroxyl radical, [OH]	151.8
C-B	[CH]=CC(=O)OC + O[B]O	120.2
O-H	COC(=O)C=CB([O])O + hydrogen atom, [H]	119.1
C-H	COC(=O)[C]=CB(O)O + hydrogen atom, [H]	108.9
C-C	CO[C]=O + [CH]=CB(O)O	106.1
C-H	COC(=O)C=[C]B(O)O + hydrogen atom, [H]	105.9
C-H	[CH2]OC(=O)C=CB(O)O + hydrogen atom, [H]	99.5
C-O	methoxy radical, C[O] + O=[C]C=CB(O)O	97.5
C-O	methyl radical, [CH3] + [O]C(=O)C=CB(O)O	91.1

**COC(=O)C=CC#N**

bond	radicals formed	enthalpy of homolysis (kcal/mol)
C-C	[CH]=CC(=O)OC + [C]#N	131.6
C-H	COC(=O)[C]=CC#N + hydrogen atom, [H]	114.6
C-H	COC(=O)C=[C]C#N + hydrogen atom, [H]	108.0
C-C	CO[C]=O + [CH]=CC#N	106.5
C-O	methoxy radical, C[O] + N#CC=C[C]=O	101.6
C-H	[CH2]OC(=O)C=CC#N + hydrogen atom, [H]	99.5
C-O	methyl radical, [CH3] + N#CC=CC([O])=O	90.4